# Interaction energies, calculated (isolated molecules, molecules kept rigid in the shapes that they have in contact, zero with the same shapes far apart, machine-learned potential, ±0.004 eV)

## C=C(C)[C@@H](C)Br and Oc1ccccc1, Br···H

distance (Å)  energy (eV)
2.14          -0.132
2.34          -0.244
2.54          -0.269
2.74          -0.255
2.94          -0.225
3.24          -0.175
3.54          -0.132
4.04          -0.081
4.54          -0.051
5.54          -0.022
6.54          -0.011
8.54          -0.004

## COC/N=C/Cl and CC(=O)O, O···H

distance (Å)  energy (eV)
1.35          -0.120
1.55          -0.400
1.75          -0.458
1.95          -0.427
2.15          -0.367
2.45          -0.271
2.75          -0.194
3.25          -0.110
3.75          -0.064
4.75          -0.025
5.75          -0.010
7.75          -0.003

## CC(N)=O and Cc1ccccc1, O···C

distance (Å)  energy (eV)
2.97          -0.132
3.17          -0.239
3.37          -0.263
3.57          -0.249
3.77          -0.220
4.07          -0.172
4.37          -0.131
4.87          -0.082
5.37          -0.052
6.37          -0.022
7.37          -0.011
9.37          -0.003

## CCC(F)(F)F and CF, C···C

distance (Å)  energy (eV)
3.36          -0.036
3.56          -0.110
3.76          -0.126
3.96          -0.118
4.16          -0.102
4.46          -0.078
4.76          -0.059
5.26          -0.037
5.76          -0.025
6.76          -0.013
7.76          -0.008
9.76          -0.003

## C#CCC1=CC1 and CCO, C···H

distance (Å)  energy (eV)
1.99          -0.123
2.19          -0.183
2.39          -0.196
2.59          -0.188
2.79          -0.171
3.09          -0.142
3.39          -0.117
3.89          -0.084
4.39          -0.060
5.39          -0.030
6.39          -0.014
8.39          -0.004

## NC(=S)NBr and OC=O, S···H

distance (Å)  energy (eV)
1.85          -0.184
2.05          -0.390
2.25          -0.436
2.45          -0.411
2.65          -0.360
2.95          -0.277
3.25          -0.207
3.75          -0.128
4.25          -0.082
5.25          -0.038
6.25          -0.021
8.25          -0.009